**Bonds broken and formed (computed, gas phase, 298.15 K, bond dissociation enthalpies in kJ/mol, ±2 kJ/mol)**

COC(=O)CC(=O)Nc1ccccc1 + ClCl → O=C(CC(=O)OCCl)Nc1ccccc1 + Cl; broken C-H in COC(=O)CC(=O)Nc1ccccc1 418.8, Cl-Cl in ClCl 242.0; formed C-Cl in O=C(CC(=O)OCCl)Nc1ccccc1 344.3, H-Cl in Cl 431.1; ΔH 660.8 - 775.4 = -114.6 kJ/mol

NC(=O)COC(=O)C(N)F + N → NC(=O)COC(=O)C(N)N + F; broken C-F in NC(=O)COC(=O)C(N)F 404.6, N-H in N 448.6; formed C-N in NC(=O)COC(=O)C(N)N 293.0, F-H in F 570.3; ΔH 853.2 - 863.3 = -10.1 kJ/mol